Bonds broken and formed, computed (gas phase, 298.15 K, bond dissociation enthalpies in kJ/mol, from a machine-learned potential, ±1.8 kJ/mol)

N#CC=CC=[N+]=[N-] + [H][H] -> C=CC#N + C=[N+]=[N-]; broken C-C in N#CC=CC=[N+]=[N-] 452, H-H in [H][H] 435; formed C-H in C=CC#N 475, C-H in C=[N+]=[N-] 411; ΔH 887 - 886 = 1 kJ/mol